## Calculated conformers (gas phase, atoms numbered as in the SMILES, hydrogens last, machine-learned potential, ±0.1 kcal/mol)

### O=C(NC1CC1)[C@@H]1CCC[C@@H]2CC[C@@H]3CCCN[C@@]231

conformer,shape,energy above the lowest (kcal/mol)
1,O1-C2-N3-C4 -3°; C2-N3-C4-C5 149°; O1-C2-C7-C8 52°; C2 on C7 axial; C12 on C11 axial; N18 on C19 axial; C14 on C19 equatorial; C13 on C14 equatorial; C7 on C19 axial; C11 on C19 equatorial,0.00
2,O1-C2-N3-C4 4°; C2-N3-C4-C5 -72°; O1-C2-C7-C8 55°; C2 on C7 axial; C12 on C11 axial; N18 on C19 axial; C14 on C19 equatorial; C13 on C14 equatorial; C7 on C19 axial; C11 on C19 equatorial,0.39
3,O1-C2-N3-C4 -175°; C2-N3-C4-C5 138°; O1-C2-C7-C8 63°; C2 on C7 axial; C12 on C11 axial; N18 on C19 axial; C14 on C19 equatorial; C13 on C14 equatorial; C7 on C19 axial; C11 on C19 equatorial,1.61
4,O1-C2-N3-C4 -2°; C2-N3-C4-C5 38°; O1-C2-C7-C8 -147°; C2 on C7 axial; C12 on C11 axial; N18 on C19 axial; C14 on C19 equatorial; C13 on C14 equatorial; C7 on C19 axial; C11 on C19 equatorial,4.04
5,O1-C2-N3-C4 6°; C2-N3-C4-C5 -144°; O1-C2-C7-C8 57°,4.78

### O=C(NC1CC1)[C@@H]1CCC[C@H]2CC[C@@H]3CCCN[C@@]321

conformer,shape,energy above the lowest (kcal/mol)
1,O1-C2-N3-C4 3°; C2-N3-C4-C5 -144°; O1-C2-C7-C8 86°; C2 on C7 axial; C12 on C11 equatorial; N18 on C19 equatorial; C14 on C19 axial; C13 on C14 axial; C7 on C19 axial; C11 on C19 equatorial,0.00
2,O1-C2-N3-C4 167°; C2-N3-C4-C5 82°; O1-C2-C7-C8 83°; C2 on C7 axial; C12 on C11 equatorial; N18 on C19 equatorial; C14 on C19 axial; C13 on C14 axial; C7 on C19 axial; C11 on C19 equatorial,0.95
3,O1-C2-N3-C4 -3°; C2-N3-C4-C5 77°; O1-C2-C7-C8 62°; hydrogen bond N18-H···O1 2.08 Å,2.88